Distorted molecules, calculated positions (pm), relaxed positions (pm), forces (nN, ±0.014) and work on the way back, half of force times distance (zJ). Atoms in the order of the SMILES, hydrogens last

BrC/C=C\C1CC1

atom,x (pm),y (pm),z (pm),x0 (pm),y0 (pm),z0 (pm),Fx (nN),Fy (nN),Fz (nN),work (zJ)
Br1,-21.8,-340.2,134.0,-21.8,-340.2,134.0,0.038,0.063,0.026,0
C2,-104.4,-162.0,144.6,-104.4,-162.0,144.6,-1.581,-1.057,-1.621,0
C3,-5.7,-58.1,155.6,-1.3,-57.7,165.5,2.666,-1.129,9.600,53
C4,41.6,27.8,71.9,41.6,27.8,71.9,0.599,2.364,-4.098,0
C5,-0.8,34.9,-68.6,-0.8,34.9,-68.6,0.273,0.471,-0.445,0
C6,-5.4,170.4,-135.4,-5.4,170.4,-135.4,-0.083,-0.088,-0.073,0
C7,102.8,73.9,-171.5,102.8,73.9,-171.5,-0.005,-0.050,-0.055,0
H8,-159.7,-150.7,52.2,-159.7,-150.7,52.2,-0.424,-0.434,-0.048,0
H9,-173.2,-169.5,228.1,-173.2,-169.5,228.1,0.206,0.206,0.053,0
H10,42.2,-52.8,264.4,42.2,-52.8,264.4,-1.617,-0.217,-3.610,0
H11,117.1,100.3,100.9,117.1,100.3,100.9,-0.092,-0.213,0.227,0
H12,-74.5,-36.7,-101.5,-74.5,-36.7,-101.5,-0.007,-0.019,0.012,0
H13,-84.4,187.8,-206.9,-84.4,187.8,-206.9,0.034,0.023,0.006,0
H14,21.1,255.7,-74.8,21.1,255.7,-74.8,-0.001,0.052,0.031,0
H15,98.1,25.0,-267.6,98.1,25.0,-267.6,0.000,0.032,0.000,0
H16,202.6,93.8,-135.3,202.6,93.8,-135.3,-0.005,-0.004,-0.002,0

Sum of the work: 53 zJ. Energy above the relaxed shape: 56 zJ

CC(=O)OCC(=O)Cc1ccc(F)cc1

atom,x (pm),y (pm),z (pm),x0 (pm),y0 (pm),z0 (pm),Fx (nN),Fy (nN),Fz (nN),work (zJ)
C1,377.3,-219.6,-50.8,378.1,-211.7,-47.4,-0.294,4.863,-0.973,17
C2,240.1,-153.7,-27.2,244.9,-148.8,-21.4,7.703,0.446,8.119,43
O3,154.0,-139.8,-99.3,152.2,-144.7,-98.0,-6.945,0.591,-5.815,1
O4,232.9,-95.5,109.2,240.3,-94.8,102.5,10.184,-7.538,-4.306,49
C5,133.0,-28.4,139.9,123.0,-20.2,128.6,-14.765,9.068,-1.638,120
C6,114.2,112.9,47.5,121.0,110.2,50.2,7.344,-4.317,3.196,35
O7,214.2,139.8,-17.5,215.3,145.0,-16.6,-2.276,0.604,-0.282,0
C8,-3.9,194.9,66.3,-5.6,192.4,62.3,-0.385,1.414,-5.590,10
C9,-123.2,111.8,13.1,-126.9,118.8,10.4,-3.203,6.190,7.106,18
C10,-241.6,114.4,87.6,-245.1,115.5,84.0,0.253,1.627,2.998,-5
C11,-353.9,50.6,33.3,-357.5,48.8,36.3,0.373,4.163,9.086,9
C12,-352.2,-15.7,-73.7,-348.9,-15.2,-86.0,2.055,-6.124,-14.935,94
F13,-469.3,-71.0,-127.8,-456.5,-80.4,-132.6,2.372,0.685,1.770,8
C14,-230.4,-20.5,-160.0,-233.0,-14.8,-161.5,-6.717,4.449,9.691,14
C15,-134.6,60.4,-108.4,-122.0,52.8,-112.6,4.492,-4.589,-4.484,55
H16,414.2,-266.3,40.4,407.1,-274.7,36.3,-0.338,-1.228,-0.932,8
H17,366.7,-264.5,-152.2,373.6,-269.4,-139.1,0.797,-0.803,2.047,18
H18,450.0,-130.0,-64.4,452.1,-132.5,-57.2,-1.983,-2.053,0.225,1
H19,128.3,11.8,242.6,124.4,2.5,235.1,0.291,-1.118,-0.375,6
H20,26.6,-68.8,105.2,33.4,-77.7,105.5,2.927,-0.318,2.080,12
H21,-23.5,219.1,168.3,-20.9,217.6,167.5,0.177,0.573,1.003,-1
H22,28.8,286.2,-2.9,11.3,285.0,7.4,-2.385,-2.213,2.573,35
H23,-254.8,169.2,191.9,-250.1,165.7,179.6,0.839,-2.054,-3.774,29
H24,-439.9,42.0,90.6,-449.8,45.6,92.2,-2.618,0.547,1.615,15
H25,-223.5,-68.5,-245.4,-230.2,-67.1,-255.9,0.364,-3.557,-6.149,29
H26,-39.1,42.8,-149.6,-30.2,52.0,-169.8,1.737,0.692,-2.261,34

Sum of the work: 656 zJ. Energy above the relaxed shape: 653 zJ

C=C[C@H](OC/C=C/S(C)(=O)=O)C(F)F

atom,x (pm),y (pm),z (pm),x0 (pm),y0 (pm),z0 (pm),Fx (nN),Fy (nN),Fz (nN),work (zJ)
C1,-3.0,78.7,302.8,-1.0,82.1,294.6,18.198,-6.129,-23.435,104
C2,156.0,84.8,278.0,130.4,75.4,275.2,-16.945,-4.006,-4.092,241
C3,199.6,24.4,147.6,192.8,25.0,148.0,-15.441,-12.266,8.367,50
O4,109.1,-10.3,37.2,98.6,3.8,45.5,-0.520,-1.329,4.547,12
C5,77.8,102.9,-20.9,68.0,121.4,-26.0,-3.170,10.544,-6.442,129
C6,-55.0,102.9,-101.5,-51.3,99.1,-112.0,0.081,-1.058,-6.580,37
C7,-120.2,-15.2,-125.7,-121.8,-13.6,-113.3,1.953,0.247,6.535,39
S8,-268.4,-39.4,-212.7,-267.4,-23.9,-210.2,-6.968,18.212,3.331,142
C9,-214.4,-142.9,-319.1,-227.8,-146.8,-330.7,-8.150,1.793,-13.084,127
O10,-303.7,99.2,-297.3,-285.8,100.8,-278.5,3.073,-8.781,4.863,66
O11,-376.9,-71.6,-117.5,-371.2,-76.6,-126.6,3.519,-1.542,-3.098,28
C12,263.6,-103.9,148.1,259.4,-109.5,169.9,3.870,-7.832,9.754,120
F13,354.1,-100.1,292.6,346.5,-100.0,273.6,-1.893,0.553,-4.972,54
F14,346.7,-141.5,52.1,330.9,-144.2,60.5,-1.028,1.821,0.732,9
H15,-67.2,37.6,220.5,-70.7,51.9,217.7,1.363,0.873,1.731,1
H16,-31.6,99.8,382.0,-41.5,118.1,388.1,-7.937,5.992,20.687,157
H17,221.2,116.6,346.6,199.5,105.3,353.0,3.743,1.758,3.786,-38
H18,261.7,67.9,108.3,271.6,93.7,114.6,18.206,15.548,-11.429,255
H19,170.6,148.4,-92.8,153.4,151.0,-88.2,-3.949,-1.751,2.771,38
H20,37.1,194.4,40.9,47.1,204.2,42.7,2.920,-2.410,0.337,3
H21,-83.7,192.5,-179.1,-82.9,181.6,-174.8,1.400,-3.096,3.835,26
H22,-95.6,-94.5,-41.8,-98.4,-99.8,-52.4,-0.909,1.544,-3.492,16
H23,-205.6,-229.4,-285.2,-201.9,-239.2,-279.9,2.509,-12.097,5.036,77
H24,-320.1,-161.3,-389.1,-318.0,-160.4,-390.1,3.947,0.852,2.811,3
H25,-150.9,-114.8,-397.0,-146.1,-110.8,-392.5,2.240,1.527,-0.637,7
H26,208.9,-190.2,191.9,187.5,-188.4,191.2,-0.107,1.035,-1.863,3

Sum of the work: 1707 zJ. Energy above the relaxed shape: 1762 zJ